Distorted molecules, calculated positions (Å) and forces (eV/Å, ±0.009). Atoms in the order of the SMILES, hydrogens last

CC#C[C@H](CO)Cc1ccc([N+](=O)[O-])cc1:

Energy above the relaxed shape: 2.000 eV

29
positions, forces
C 1.418 -0.722 -5.140 0.097 0.189 -0.019
C 1.238 -0.448 -3.717 0.065 -0.024 -0.404
C 1.087 -0.189 -2.547 -0.247 -1.444 -1.770
C 0.768 -0.256 -1.192 3.476 8.805 2.806
C 1.685 -0.991 -0.315 -0.194 -1.696 -0.154
O 1.244 -2.313 -0.560 0.400 -1.826 0.553
C -0.621 -0.013 -0.781 -1.827 -1.642 -0.153
C -0.900 0.319 0.657 0.383 -0.017 0.031
C -1.034 -0.692 1.611 0.000 0.026 0.005
C -1.255 -0.387 2.947 0.009 0.048 -0.047
C -1.337 0.948 3.315 -0.006 -0.031 -0.014
N -1.570 1.281 4.725 0.000 0.021 0.049
O -1.628 2.465 5.026 -0.001 -0.033 -0.017
O -1.690 0.356 5.515 0.004 0.016 -0.030
C -1.209 1.978 2.397 -0.023 -0.014 -0.001
C -0.990 1.651 1.066 0.002 -0.042 -0.077
H 0.486 -1.063 -5.587 -0.014 0.001 0.025
H 1.739 0.175 -5.664 0.008 -0.014 -0.051
H 2.171 -1.493 -5.293 -0.002 0.007 0.020
H 1.267 1.031 -0.852 -0.885 -2.525 -0.703
H 2.746 -0.880 -0.552 -0.179 0.240 -0.168
H 1.551 -0.818 0.751 -0.184 0.208 -0.127
H 1.342 -2.475 -1.503 0.064 -0.053 0.082
H -1.143 0.688 -1.431 0.320 -0.039 -0.085
H -0.986 -1.013 -1.012 -1.281 -0.110 0.247
H -0.956 -1.725 1.301 -0.002 -0.021 0.000
H -1.362 -1.154 3.697 -0.005 -0.029 0.017
H -1.284 3.002 2.728 0.000 -0.003 -0.006
H -0.894 2.441 0.334 0.024 0.003 -0.009

Bond to hydrogen, length, relaxed length, force on H away from its neighbour:
C1–H17 1.088 1.088 0.001
C1–H18 1.087 1.087 0.015
C1–H19 1.089 1.089 -0.009
C4–H20 1.422 1.094 -2.765
C5–H21 1.093 1.093 -0.113
C5–H22 1.088 1.088 -0.069
O6–H23 0.962 0.962 -0.065
C7–H24 1.089 1.089 -0.128
C7–H25 1.089 1.089 0.478
C9–H26 1.081 1.081 0.020
C10–H27 1.078 1.078 0.033
C15–H28 1.079 1.079 -0.005
C16–H29 1.081 1.081 0.010

O=C(CCl)CB(O)O:

Energy above the relaxed shape: 8.327 eV

14
positions, forces
O 0.732 1.359 1.707 1.506 1.722 6.773
C 0.739 0.479 0.941 -4.891 7.373 -7.808
C 1.727 -0.457 0.753 8.412 4.273 -5.161
Cl 1.940 -1.232 -0.976 -0.296 1.170 1.594
C -0.242 1.164 -0.249 0.729 -11.139 5.018
B -1.297 -0.402 -0.560 4.120 11.356 -3.502
O -2.135 -0.207 -1.450 -5.654 -0.019 -6.310
O -1.158 -1.117 0.369 -3.233 -11.862 8.514
H 2.773 0.032 1.106 -2.522 -1.834 -0.707
H 1.311 -1.139 1.194 -2.648 -8.578 5.380
H 0.099 1.041 -1.100 3.790 0.125 -8.069
H -0.787 1.867 0.070 -3.599 5.284 2.419
H -2.182 0.448 -2.186 0.614 -1.021 1.693
H -2.041 -1.965 0.347 3.671 3.151 0.162

Bond to hydrogen, length, relaxed length, force on H away from its neighbour:
C3–H9 1.207 1.084 -3.134
C3–H10 0.913 1.086 10.218
C5–H11 0.925 1.093 8.804
C5–H12 0.945 1.090 6.823
O7–H13 0.986 0.957 -1.971
O8–H14 1.224 0.959 -4.832

CC#CCSSCCC(C)=O:

Energy above the relaxed shape: 3.446 eV

23
positions, forces
C -2.831 0.046 0.817 -1.275 1.163 2.436
C -1.869 1.188 0.727 -4.022 -3.944 0.534
C -1.197 2.127 0.556 2.652 4.588 -0.833
C -0.383 3.316 0.339 2.408 -3.914 0.751
S 1.527 2.640 0.051 -1.307 1.543 2.856
S 1.370 1.955 -1.693 -0.750 -3.037 -2.809
C 0.650 0.138 -1.473 0.111 0.892 -2.896
C 1.451 -0.741 -0.593 0.953 3.594 0.718
C 0.723 -1.915 -0.233 -0.215 -1.388 1.047
C 1.532 -2.852 0.547 -6.020 -7.153 -11.706
O -0.465 -2.122 -0.396 0.103 0.331 -0.425
H -2.319 -0.788 0.336 -0.723 -0.387 0.368
H -3.170 -0.091 1.959 1.512 -0.298 -2.226
H -3.891 0.272 0.457 1.773 -0.105 -0.515
H -0.120 3.856 1.172 -0.260 1.433 2.024
H -0.466 3.876 -0.510 -0.810 1.265 -2.138
H 0.707 -0.282 -2.545 -0.128 0.825 1.392
H -0.409 0.138 -1.195 0.461 0.423 -0.013
H 1.566 -0.202 0.419 -0.024 -0.572 -1.078
H 2.484 -0.846 -0.956 -0.444 -0.485 0.155
H 2.325 -3.407 -0.140 -1.691 1.075 0.763
H 0.837 -3.608 0.811 -0.286 -0.898 0.780
H 2.058 -2.595 1.189 7.982 5.047 10.818

Bond to hydrogen, length, relaxed length, force on H away from its neighbour:
C1–H12 1.090 1.089 -0.206
C1–H13 1.199 1.088 -2.513
C1–H14 1.142 1.089 -1.504
C4–H15 1.027 1.092 2.329
C4–H16 1.020 1.088 2.539
C7–H17 1.153 1.092 -1.601
C7–H18 1.095 1.085 -0.449
C8–H19 1.152 1.095 -1.217
C8–H20 1.100 1.091 -0.422
C10–H21 1.187 1.091 -2.074
C10–H22 1.060 1.086 1.022
C10–H23 0.869 1.090 14.319

C1CC([C@H]2C[C@@H]3CCC[C@H]2C3)C1:

Energy above the relaxed shape: 2.333 eV

32
positions, forces
C -3.699 0.901 -0.042 2.093 4.084 2.516
C -2.359 1.319 -0.760 -2.327 -1.794 -3.406
C -1.756 0.131 -0.074 5.959 -2.439 -5.451
C -0.222 0.234 0.198 -1.815 -0.076 2.886
C 0.247 -1.026 0.993 -0.760 -1.203 0.376
C 1.437 -1.710 0.256 -1.879 2.782 -0.948
C 2.675 -0.967 0.616 3.595 -0.509 0.819
C 2.602 0.591 0.578 2.317 -2.045 -0.935
C 1.927 1.032 -0.652 0.790 -0.791 -4.465
C 0.627 0.194 -1.014 2.622 0.894 -0.022
C 1.097 -1.257 -1.202 -3.942 -0.472 2.508
C -2.720 0.140 0.908 -5.492 -1.148 5.874
H -4.273 1.795 0.374 0.461 -1.434 -0.432
H -4.286 0.271 -0.582 -1.591 -1.692 -1.595
H -1.926 2.179 -0.402 0.643 2.193 0.857
H -2.421 1.343 -1.909 0.366 0.019 1.680
H -1.830 -0.811 -0.755 -0.190 1.372 0.905
H -0.083 1.197 0.888 -0.091 -1.740 -1.569
H 0.520 -0.726 1.977 0.400 0.083 0.971
H -0.570 -1.780 1.151 0.397 0.735 -0.394
H 1.470 -2.763 0.400 0.196 -0.761 0.120
H 3.504 -1.296 -0.108 -0.952 0.460 0.860
H 3.095 -1.259 1.645 -0.753 0.278 -1.270
H 2.111 0.889 1.430 -1.175 0.951 2.004
H 3.666 0.966 0.631 -1.168 -0.221 -0.018
H 2.687 0.910 -1.574 -1.437 -0.082 1.801
H 1.756 2.074 -0.714 -0.557 1.223 0.409
H 0.099 0.551 -1.882 0.123 0.449 -0.448
H 0.206 -1.805 -1.577 0.470 -0.080 0.236
H 1.845 -1.426 -1.852 2.686 -0.155 -2.293
H -2.424 0.722 1.814 -0.283 -0.017 -0.729
H -3.218 -0.809 1.360 1.294 1.140 -0.846

Bond to hydrogen, length, relaxed length, force on H away from its neighbour:
C1–H13 1.141 1.087 -1.513
C1–H14 1.016 1.090 2.815
C2–H15 1.027 1.091 2.406
C2–H16 1.151 1.089 -1.697
C3–H17 1.165 1.094 -1.627
C4–H18 1.193 1.094 -2.323
C5–H19 1.064 1.091 1.024
C5–H20 1.123 1.092 -0.838
C6–H21 1.063 1.090 0.776
C7–H22 1.149 1.094 -1.361
C7–H23 1.149 1.092 -1.483
C8–H24 1.028 1.092 2.499
C8–H25 1.129 1.091 -1.175
C9–H26 1.201 1.093 -2.283
C9–H27 1.058 1.093 1.271
C10–H28 1.077 1.092 0.450
C11–H29 1.111 1.091 -0.417
C11–H30 1.005 1.091 3.507
C12–H31 1.117 1.091 -0.675
C12–H32 1.163 1.089 -1.813

C[S@](=O)c1ccc(C=O)o1:

Energy above the relaxed shape: 0.408 eV

16
positions, forces
C -1.371 -0.062 -2.304 -1.493 1.192 0.017
S -0.072 1.130 -1.954 -0.468 0.437 -1.078
O 1.038 0.836 -2.887 0.032 0.006 0.188
C 0.388 0.463 -0.427 0.636 -0.666 1.296
C 1.627 -0.003 -0.038 -2.680 0.153 1.304
C 1.400 -0.384 1.356 3.986 -0.362 -0.739
C 0.169 -0.079 1.681 -4.049 0.882 -0.295
C -0.607 -0.230 2.914 -2.010 1.499 -1.234
O -1.785 0.091 3.076 1.422 -0.510 -0.517
O -0.549 0.448 0.579 1.823 -0.568 0.254
H -2.160 -0.040 -1.529 0.545 0.099 -0.240
H -1.839 0.208 -3.265 0.366 0.046 0.361
H -0.945 -1.017 -2.376 0.690 -1.309 -0.051
H 2.470 -0.068 -0.654 0.940 -0.124 -0.516
H 2.195 -0.752 2.041 -0.945 0.214 -0.625
H -0.029 -0.560 3.708 1.206 -0.989 1.876

Bond to hydrogen, length, relaxed length, force on H away from its neighbour:
C1–H11 1.106 1.088 -0.555
C1–H12 1.102 1.087 -0.459
C1–H13 1.048 1.088 1.477
C5–H14 1.046 1.075 1.069
C6–H15 1.112 1.076 -1.131
C8–H16 1.036 1.102 2.426

OB(O)/C=C(\O)CC(F)(F)F:

Energy above the relaxed shape: 0.404 eV

17
positions, forces
O -0.011 -2.588 1.044 0.036 0.020 -0.014
B 1.080 -1.830 0.681 -0.059 -0.017 0.015
O 2.307 -2.305 1.041 0.014 -0.003 0.000
C 0.826 -0.523 -0.090 0.020 0.038 -0.034
C -0.406 -0.069 -0.395 -0.078 -0.003 0.255
O -1.557 -0.695 -0.092 0.064 0.063 -0.085
C -0.667 1.218 -1.120 0.720 -0.375 -1.057
C -0.786 2.406 -0.274 -4.101 -0.440 3.774
F -1.188 3.488 -0.887 0.575 0.599 -0.857
F 0.211 2.662 0.526 1.168 0.274 -0.279
F -1.879 2.175 0.675 1.476 0.063 -1.438
H 0.230 -3.379 1.530 0.000 -0.004 0.003
H 3.028 -1.736 0.773 0.011 0.000 0.001
H 1.647 0.108 -0.407 0.006 -0.009 0.001
H -1.348 -1.508 0.394 0.015 0.011 -0.015
H -1.563 1.120 -1.730 0.016 0.144 0.094
H 0.175 1.476 -1.757 0.116 -0.361 -0.362

Bond to hydrogen, length, relaxed length, force on H away from its neighbour:
O1–H12 0.959 0.959 0.005
O3–H13 0.957 0.957 0.008
C4–H14 1.083 1.083 -0.001
O6–H15 0.970 0.970 -0.014
C7–H16 1.088 1.088 -0.079
C7–H17 1.087 1.087 0.216

C#C[C@H]1C(=O)OC[C@@H]1c1ccncc1:

Energy above the relaxed shape: 0.360 eV

23
positions, forces
C 1.813 0.925 2.839 -1.694 -1.539 -1.066
C 0.993 0.194 2.309 1.403 1.155 0.682
C 0.042 -0.610 1.576 -1.079 1.503 0.327
C -1.136 -1.061 2.482 0.703 -0.105 -2.204
O -1.056 -1.388 3.603 -0.354 -0.352 1.608
O -2.260 -1.132 1.717 -0.338 0.078 0.729
C -2.039 -0.672 0.392 0.561 1.430 0.337
C -0.714 0.192 0.476 -1.229 -1.432 0.005
C -0.046 0.279 -0.843 0.619 0.512 0.288
C 0.298 1.515 -1.362 -0.268 0.270 0.119
C 0.990 1.592 -2.565 0.395 1.527 -0.542
N 1.403 0.558 -3.276 -0.538 -1.933 0.818
C 1.086 -0.673 -2.727 0.607 0.569 -1.114
C 0.382 -0.843 -1.534 0.856 1.151 -1.628
H 2.520 1.505 3.334 0.635 0.571 0.456
H 0.543 -1.479 1.189 0.016 -0.536 -0.366
H -2.889 -0.043 0.069 0.397 -0.535 0.211
H -1.923 -1.536 -0.234 0.049 -0.289 -0.527
H -1.012 1.187 0.831 0.358 -0.267 0.125
H 0.029 2.417 -0.817 0.069 -0.128 -0.216
H 1.256 2.589 -2.994 -0.300 -0.885 0.495
H 1.451 -1.541 -3.330 -0.442 0.811 0.770
H 0.243 -1.817 -1.204 -0.428 -1.573 0.691

Bond to hydrogen, length, relaxed length, force on H away from its neighbour:
C1–H15 1.040 1.062 0.967
C3–H16 1.075 1.095 0.572
C7–H17 1.106 1.085 -0.671
C7–H18 1.073 1.091 0.545
C8–H19 1.098 1.091 -0.299
C10–H20 1.088 1.082 -0.231
C11–H21 1.117 1.081 -1.051
C13–H22 1.118 1.082 -1.189
C14–H23 1.038 1.082 1.753

NCc1cc(=O)c2ccccc2o1:

Energy above the relaxed shape: 1.399 eV

22
positions, forces
N -3.282 -1.600 -0.518 -0.342 0.529 -0.640
C -2.621 -0.685 -1.440 4.333 -3.222 0.577
C -1.371 0.035 -0.838 -1.339 -2.119 -0.786
C -1.240 1.327 -0.684 -3.119 3.966 -0.826
C -0.118 1.951 -0.108 2.153 1.331 0.313
O 0.138 3.174 0.016 -1.036 -1.964 -0.235
C 0.867 0.933 0.268 4.268 3.158 2.956
C 2.153 1.470 0.950 -2.443 -6.241 -2.169
C 3.095 0.487 1.281 -1.245 1.500 0.614
C 2.838 -0.875 1.168 -2.236 -0.795 -2.469
C 1.720 -1.368 0.468 -0.965 1.122 0.906
C 0.713 -0.405 0.139 0.554 -0.412 -0.746
O -0.416 -0.815 -0.480 -0.179 -2.289 -0.044
H -2.671 -2.333 -0.220 0.406 -0.280 -0.059
H -3.561 -1.116 0.308 -0.312 0.357 0.560
H -3.216 0.024 -1.846 -2.190 2.051 -1.017
H -2.212 -1.349 -2.291 -0.637 1.134 1.103
H -2.088 2.015 -1.004 1.116 -1.099 0.358
H 2.216 2.470 1.061 0.458 3.010 0.410
H 3.977 0.747 1.806 0.803 0.454 0.253
H 3.518 -1.623 1.417 1.403 -0.744 0.761
H 1.452 -2.422 0.306 0.547 0.553 0.180

Bond to hydrogen, length, relaxed length, force on H away from its neighbour:
N1–H14 1.000 1.012 0.436
N1–H15 0.997 1.012 0.724
C2–H16 1.011 1.088 3.137
C2–H17 1.154 1.090 -1.691
C4–H18 1.138 1.079 -1.597
C8–H19 1.008 1.080 3.060
C9–H20 1.059 1.080 0.906
C10–H21 1.041 1.081 1.633
C11–H22 1.100 1.080 -0.690